Relaxed molecules, calculated positions (Å). Atoms in no particular order

atom,x (Å),y (Å),z (Å)
H1,0.39,2.12,0.57
N2,-0.57,-2.49,0.71
C3,0.15,0.44,-0.72
N4,-0.34,-1.67,-0.03
C5,0.18,1.07,0.45
F6,-0.05,0.42,1.61
N7,-0.11,-0.91,-0.99
H8,0.35,1.01,-1.61

Bonds of each atom but hydrogen, with their lengths:
N2: N4 1.13
C3: C5 1.33, N7 1.40, H8 1.08
N4: N2 1.13, N7 1.25
C5: H1 1.08, C3 1.33, F6 1.35
F6: C5 1.35
N7: C3 1.40, N4 1.25

Double bonds: N2=N4, C3=C5, N4=N7

C3=C5 Z: N7 and F6 on the same side

SMILES: [N-]=[N+]=N/C=C\F

Atoms in the order of the SMILES: N2, N4, N7, C3, C5, F6


atom,x (Å),y (Å),z (Å)
H1,-1.74,-0.24,-3.75
H2,-0.12,0.86,-2.41
C3,-2.09,-0.78,-2.88
C4,0.05,-2.23,0.95
H5,1.03,-2.51,0.56
H6,-1.91,-0.42,2.87
C7,1.29,1.62,-0.35
C8,1.31,-0.01,2.52
H9,1.27,1.02,2.86
Si10,-0.02,-0.39,1.28
C11,-1.49,-0.61,-1.69
H12,2.31,-0.18,2.11
H13,1.19,-0.67,3.38
F14,1.29,2.69,-2.48
H15,-0.09,-2.77,1.89
C16,2.06,1.97,-1.65
O17,1.54,2.29,0.62
C18,-0.38,0.30,-1.51
H19,-1.71,1.18,2.16
H20,-2.92,-1.45,-3.01
H21,-2.50,-0.10,1.24
H22,-1.86,-1.16,-0.83
C23,-1.69,0.11,1.94
H24,-0.70,-2.59,0.25
C25,0.30,0.53,-0.36
F26,2.44,0.87,-2.32
F27,3.14,2.68,-1.39

Bonds of each atom but hydrogen, with their lengths:
C3: H1 1.08, C11 1.34, H20 1.07
C4: H5 1.09, Si10 1.87, H15 1.09, H24 1.09
C7: C16 1.55, O17 1.21, C25 1.47
C8: H9 1.09, Si10 1.86, H12 1.09, H13 1.09
Si10: C4 1.87, C8 1.86, C23 1.86, C25 1.91
C11: C3 1.34, C18 1.45, H22 1.09
F14: C16 1.34
C16: C7 1.55, F14 1.34, F26 1.34, F27 1.32
O17: C7 1.21
C18: H2 1.09, C11 1.45, C25 1.36
C23: H6 1.09, Si10 1.86, H19 1.09, H21 1.09
C25: C7 1.47, Si10 1.91, C18 1.36
F26: C16 1.34
F27: C16 1.32

Double bonds: C3=C11, C7=O17, C18=C25

C18=C25 Z: C11 and Si10 on the same side

SMILES: C=C/C=C(/C(=O)C(F)(F)F)[Si](C)(C)C

Atoms in the order of the SMILES: C3, C11, C18, C25, C7, O17, C16, F14, F26, F27, Si10, C23, C4, C8